## Calculated conformers of NCCNc1cccc(Br)c1 (isolated molecules, atoms numbered as in the SMILES, hydrogens last, ±0.1 kcal/mol)

conformer: shape | ΔE (kcal/mol)
- 1: H12-N1-C2-C3 -169°; N1-C2-C3-N4 57°; C2-C3-N4-C5 -172°; C3-N4-C5-C6 163° | 0.00
- 2: H12-N1-C2-C3 -79°; N1-C2-C3-N4 -62°; C2-C3-N4-C5 -70°; C3-N4-C5-C6 -28° | 1.57
- 3: H12-N1-C2-C3 180°; N1-C2-C3-N4 -62°; C2-C3-N4-C5 -91°; C3-N4-C5-C6 16° | 1.91
- 4: H12-N1-C2-C3 -49°; N1-C2-C3-N4 64°; C2-C3-N4-C5 -179°; C3-N4-C5-C6 -167° | 2.23
- 5: H12-N1-C2-C3 -60°; N1-C2-C3-N4 -179°; C2-C3-N4-C5 176°; C3-N4-C5-C6 -164° | 2.76